## Geometry of C=C[C@H](N/C=C/SC)c1ccc(Cl)cc1, C12H14ClNS, calculated (gas phase, Å, at the energy minimum)

29
C=C[C@H](N/C=C/SC)c1ccc(Cl)cc1 C12H14ClNS
C 2.149 0.556 0.595
H 0.094 -3.028 2.818
H 1.738 0.910 -3.423
H 1.316 -0.523 -1.036
H 3.279 1.711 -3.773
H -0.921 -2.376 4.219
H -0.995 -0.176 3.155
C 2.120 0.102 -0.669
H -0.604 1.838 0.717
C -0.862 -0.257 0.370
S 3.436 0.461 -1.769
H -1.341 -2.268 -0.203
Cl -4.071 0.963 -2.554
H -3.106 -1.599 -1.808
C -2.154 1.469 -0.721
C -1.163 1.087 0.176
C -0.464 -1.001 2.692
H 2.195 2.385 -2.536
C -0.427 -2.197 3.275
C -2.844 0.493 -1.426
H 0.653 -1.619 0.992
N 1.200 0.323 1.576
C 0.190 -0.699 1.373
C 2.565 1.468 -2.989
C -2.561 -0.854 -1.247
C -1.568 -1.220 -0.347
H -2.386 2.512 -0.880
H 1.566 0.350 2.513
H 2.967 1.190 0.912

Rotational constants (GHz): 0.489, 0.309, 0.208